Computed forces (±0.009 eV/Å), one bond to hydrogen stretched or pressed. Atoms in the order of the SMILES, hydrogens last

molecule	bond	relaxed length (Å)	length (Å)	force on H, away from its neighbour (eV/Å)	energy above the relaxed shape (eV)
FCCC(=S)CCl	C6–H12	1.089	0.958	6.427	0.368